Geometry and vibrations of N[C@@H]1[C@H]2CCS[C@@H]2[C@@H]1SCc1nnn(C=O)n1, C9H13N5OS2, computed (isolated molecules, Å, at the energy minimum)

30
N[C@@H]1[C@H]2CCS[C@@H]2[C@@H]1SCc1nnn(C=O)n1
H 0.2637 -3.0715 3.4338
N -0.3472 3.3076 -2.1490
H -0.1858 3.0082 0.4212
C -0.4529 -0.6496 -0.0915
C -1.1780 -1.8978 0.5961
H -0.3629 -0.6608 -1.1738
H 1.1357 -3.5080 1.9550
C 0.8003 -1.1430 0.6780
C 1.9012 -1.7185 2.9530
N 0.5460 1.8287 -3.5692
H -0.0272 3.3039 -5.4606
H -1.0095 -2.7682 -0.0375
C -0.1155 -1.7716 1.7007
H -0.4678 -0.9534 2.3384
H 1.0326 1.7261 0.3366
N -0.0747 3.0037 -3.4159
O -0.9056 4.8660 -4.4780
H -3.1837 -1.8610 0.2242
H -2.7505 -1.0646 1.5836
S -1.2104 0.8850 0.4529
C 0.1348 2.2543 -1.5184
C 0.0731 2.0636 -0.0504
N 0.6880 1.3421 -2.3799
C -0.3680 3.8072 -4.5512
S 2.1259 -0.4041 1.6462
C 0.7487 -2.6756 2.5430
H 1.2325 -1.9212 0.0450
H 2.8455 -2.2424 3.0706
H 1.6643 -1.2084 3.8838
N -2.5526 -1.8767 1.0135

Frequencies (harmonic, cm-1): 16, 21, 56, 84, 98, 117, 131, 146, 160, 177, 227, 243, 260, 298, 343, 359, 400, 441, 467, 502, 517, 548, 628, 658, 664, 690, 716, 747, 765, 799, 828, 838, 848, 891, 896, 920, 947, 991, 999, 1013, 1054, 1070, 1095, 1097, 1106, 1141, 1162, 1176, 1191, 1198, 1211, 1252, 1261, 1263, 1267, 1273, 1287, 1308, 1320, 1337, 1379, 1400, 1414, 1424, 1456, 1458, 1489, 1507, 1559, 1662, 1825, 3016, 3039, 3058, 3076, 3078, 3082, 3082, 3113, 3119, 3139, 3148, 3506, 3596
Zero-point energy: 6.332 eV
Entropy at 298.15 K (vibrations below 60 cm^-1 counted as 60): 540.0 J/(mol K)
Rotational constants (GHz): 0.891, 0.184, 0.169